**Conformers (computed, gas phase, atoms numbered as in the SMILES, hydrogens last, from a machine-learned potential, ±0.4 kJ/mol)**

C(=C\c1cccc(C2CC2)c1)/c1ccccc1:

conformer: shape | relative energy (kJ/mol)
1: C1-C2-C3-C4 -1°; C6-C7-C8-C9 144°; C2-C1-C12-C13 178° | 0.00
2: C1-C2-C3-C4 178°; C6-C7-C8-C9 -147°; C2-C1-C12-C13 -180° | 0.03
3: C1-C2-C3-C4 6°; C6-C7-C8-C9 -36°; C2-C1-C12-C13 -3° | 0.18
4: C1-C2-C3-C4 179°; C6-C7-C8-C9 -60°; C2-C1-C12-C13 0° | 3.82
5: C1-C2-C3-C4 -13°; C6-C7-C8-C9 -137°; C2-C1-C12-C13 166° | 4.16

C=C(C)CC(=O)C(=O)CS:

1: C1-C2-C4-C5 102°; C2-C4-C5-O6 97°; C4-C5-C7-O8 -21°; C5-C7-C9-S10 -69°; C7-C9-S10-H20 79° | 0.00
2: C1-C2-C4-C5 -97°; C2-C4-C5-O6 -86°; C4-C5-C7-O8 5°; C5-C7-C9-S10 -77°; C7-C9-S10-H20 76° | 1.44
3: C1-C2-C4-C5 111°; C2-C4-C5-O6 -3°; C4-C5-C7-O8 -14°; C5-C7-C9-S10 -71°; C7-C9-S10-H20 78° | 2.03
4: C1-C2-C4-C5 -96°; C2-C4-C5-O6 -91°; C4-C5-C7-O8 16°; C5-C7-C9-S10 170°; C7-C9-S10-H20 26° | 4.15
5: C1-C2-C4-C5 -110°; C2-C4-C5-O6 3°; C4-C5-C7-O8 2°; C5-C7-C9-S10 167°; C7-C9-S10-H20 31° | 6.17

O=C(O)[C@H]1COC(=O)[C@@H]1c1cccs1:

1: O1-C2-O3-H15 0°; O1-C2-C4-C5 -94°; C7-C9-C10-C11 138° | 0.00
2: O1-C2-O3-H15 0°; O1-C2-C4-C5 -76°; C7-C9-C10-C11 134° | 0.08
3: O1-C2-O3-H15 0°; O1-C2-C4-C5 -114°; C7-C9-C10-C11 10° | 2.59
4: O1-C2-O3-H15 -1°; O1-C2-C4-C5 97°; C7-C9-C10-C11 7° | 6.82

SCOc1cccc(Br)c1:

1: H11-S1-C2-O3 -72°; S1-C2-O3-C4 -75°; C2-O3-C4-C5 -180° | 0.00
2: H11-S1-C2-O3 -73°; S1-C2-O3-C4 -75°; C2-O3-C4-C5 1° | 0.40
3: H11-S1-C2-O3 78°; S1-C2-O3-C4 -76°; C2-O3-C4-C5 171° | 0.78
4: H11-S1-C2-O3 78°; S1-C2-O3-C4 -79°; C2-O3-C4-C5 -7° | 1.95
5: H11-S1-C2-O3 73°; S1-C2-O3-C4 179°; C2-O3-C4-C5 178° | 4.79

O=S(=O)(CCO)NCS:

1: O1-S2-C4-C5 -53°; S2-C4-C5-O6 76°; C4-C5-O6-H14 -60°; O1-S2-N7-C8 -17°; S2-N7-C8-S9 84°; hydrogen bond O6-H···O1 2.10 Å | 0.00
2: O1-S2-C4-C5 41°; S2-C4-C5-O6 -73°; C4-C5-O6-H14 58°; O1-S2-N7-C8 150°; S2-N7-C8-S9 -179°; hydrogen bond O6-H···O1 2.07 Å | 5.78
3: O1-S2-C4-C5 49°; S2-C4-C5-O6 -70°; C4-C5-O6-H14 50°; O1-S2-N7-C8 -3°; S2-N7-C8-S9 179°; hydrogen bond O6-H···O1 2.03 Å | 7.35
4: O1-S2-C4-C5 -36°; S2-C4-C5-O6 -68°; C4-C5-O6-H14 175°; O1-S2-N7-C8 18°; S2-N7-C8-S9 140° | 10.99
5: O1-S2-C4-C5 63°; S2-C4-C5-O6 79°; C4-C5-O6-H14 -46°; O1-S2-N7-C8 3°; S2-N7-C8-S9 -179° | 12.23

C#C[C@H]1c2ncccc2N[C@H]1[C@](F)(/C=N/O)Sc1ccccc1:

1: N10-C11-C12-F13 -175°; C11-C12-C14-N15 -98°; C14-N15-O16-H32 179°; C11-C12-S17-C18 -56°; C12-S17-C18-C19 107° | 0.00
2: N10-C11-C12-F13 177°; C11-C12-C14-N15 152°; C14-N15-O16-H32 180°; C11-C12-S17-C18 -47°; C12-S17-C18-C19 -68° | 4.88
3: N10-C11-C12-F13 175°; C11-C12-C14-N15 144°; C14-N15-O16-H32 -179°; C11-C12-S17-C18 170°; C12-S17-C18-C19 70° | 6.72
4: N10-C11-C12-F13 -179°; C11-C12-C14-N15 -63°; C14-N15-O16-H32 179°; C11-C12-S17-C18 -52°; C12-S17-C18-C19 -82°; hydrogen bond N10-H···N15 2.23 Å | 6.86
5: N10-C11-C12-F13 -180°; C11-C12-C14-N15 -63°; C14-N15-O16-H32 179°; C11-C12-S17-C18 -50°; C12-S17-C18-C19 102°; hydrogen bond N10-H···N15 2.23 Å | 6.87